# Conformers, calculated (isolated molecules, atoms numbered as in the SMILES, hydrogens last, from a machine-learned potential, ±0.004 eV)

## OC(O)(Cl)CS

conformer: shape | ΔE (eV)
- 1: H7-O1-C2-O3 -77°; O1-C2-O3-H8 -48°; O1-C2-C5-S6 -55°; C2-C5-S6-H11 -65° | 0.000
- 2: H7-O1-C2-O3 70°; O1-C2-O3-H8 47°; O1-C2-C5-S6 53°; C2-C5-S6-H11 -101° | 0.074
- 3: H7-O1-C2-O3 -70°; O1-C2-O3-H8 81°; O1-C2-C5-S6 -179°; C2-C5-S6-H11 -64° | 0.142
- 4: H7-O1-C2-O3 -68°; O1-C2-O3-H8 70°; O1-C2-C5-S6 63°; C2-C5-S6-H11 -67° | 0.151
- 5: H7-O1-C2-O3 47°; O1-C2-O3-H8 64°; O1-C2-C5-S6 -57°; C2-C5-S6-H11 56° | 0.196

## OC[C@@H](CS)C(F)F

- 1: H9-O1-C2-C3 178°; O1-C2-C3-C4 -61°; C2-C3-C4-S5 -64°; C3-C4-S5-H15 -70°; C2-C3-C6-F7 176° | 0.000
- 2: H9-O1-C2-C3 178°; O1-C2-C3-C4 65°; C2-C3-C4-S5 -171°; C3-C4-S5-H15 68°; C2-C3-C6-F7 60° | 0.031
- 3: H9-O1-C2-C3 178°; O1-C2-C3-C4 -59°; C2-C3-C4-S5 -65°; C3-C4-S5-H15 -180°; C2-C3-C6-F7 177° | 0.049
- 4: H9-O1-C2-C3 170°; O1-C2-C3-C4 168°; C2-C3-C4-S5 46°; C3-C4-S5-H15 66°; C2-C3-C6-F7 177° | 0.058
- 5: H9-O1-C2-C3 -89°; O1-C2-C3-C4 47°; C2-C3-C4-S5 52°; C3-C4-S5-H15 70°; C2-C3-C6-F7 60° | 0.061

## O=C(O)Cc1ccc(S)[nH]1

- 1: O1-C2-O3-H11 1°; O1-C2-C4-C5 31°; C2-C4-C5-C6 148°; C7-C8-S9-H16 -94°; hydrogen bond N10-H···O1 2.19 Å | 0.000
- 2: O1-C2-O3-H11 1°; O1-C2-C4-C5 -115°; C2-C4-C5-C6 125°; C7-C8-S9-H16 96° | 0.052
- 3: O1-C2-O3-H11 1°; O1-C2-C4-C5 -114°; C2-C4-C5-C6 124°; C7-C8-S9-H16 -93° | 0.053

## C[C@@H](Cc1ccccc1)N(C)C

- 1: C1-C2-C3-C4 -69°; C2-C3-C4-C5 106°; C1-C2-N10-C11 163° | 0.000
- 2: C1-C2-C3-C4 -63°; C2-C3-C4-C5 105°; C1-C2-N10-C11 -53° | 0.006
- 3: C1-C2-C3-C4 -165°; C2-C3-C4-C5 94°; C1-C2-N10-C11 -48° | 0.025
- 4: C1-C2-C3-C4 -171°; C2-C3-C4-C5 64°; C1-C2-N10-C11 155° | 0.050